Reaction thermochemistry, calculated (gas phase, 298.15 K, ±0.05 eV)

reaction	type	reaction enthalpy (eV)	ΔG (eV)
C=C (ethylene) + CSC(=O)c1ccn(C(c2cnc(SC)c(C)c2)N(C)C)n1 → C=Cc1cc(C(N(C)C)n2ccc(C(=O)SC)n2)cnc1SC + C (methane)	reverse of the exchange of groups with methane	-0.208	-0.176